Electron affinities of radicals, calculated (gas phase, 298.15 K, ±0.02 eV):

radical                              anion                                 electron affinity (eV)
[CH2]C(=O)Nc1ncc(CN)cn1              [CH2-]C(=O)Nc1ncc(CN)cn1              1.982
CC(=O)[N]c1ncc(CN)cn1                CC(=O)[N-]c1ncc(CN)cn1                2.979
CC(=O)Nc1ncc(C[NH])cn1               CC(=O)Nc1ncc(C[NH-])cn1               1.547
[CH2]S(=O)(=O)C1CC(S)C(=O)O1         [CH2-]S(=O)(=O)C1CC(S)C(=O)O1         2.890
CS(=O)(=O)[C]1CC(S)C(=O)O1           CS(=O)(=O)[C-]1CC(S)C(=O)O1           2.446
CS(=O)(=O)C1C[C](S)C(=O)O1           CS(=O)(=O)C1C[C-](S)C(=O)O1           2.393
CS(=O)(=O)C1CC([S])C(=O)O1           CS(=O)(=O)C1CC([S-])C(=O)O1           3.081
CCc1cc2cncnc2cc1C(=O)[C]1CCCC1P(C)C  CCc1cc2cncnc2cc1C(=O)[C-]1CCCC1P(C)C  2.320